Bond lengths and angles of COC(O)(O)CCC#N, calculated (gas phase, atoms numbered as in the SMILES, hydrogens last):

{"bond": "C1-O2", "length_angstrom": 1.421}
{"bond": "O2-C3", "length_angstrom": 1.402}
{"bond": "C3-O4", "length_angstrom": 1.396}
{"bond": "C3-O5", "length_angstrom": 1.388}
{"bond": "C3-C6", "length_angstrom": 1.520}
{"bond": "C6-C7", "length_angstrom": 1.527}
{"bond": "C7-C8", "length_angstrom": 1.462}
{"bond": "C8#N9", "length_angstrom": 1.156}

{"angle": "C1-O2-C3", "value_degrees": 115.6}
{"angle": "O2-C3-O4", "value_degrees": 104.5}
{"angle": "O2-C3-O5", "value_degrees": 112.2}
{"angle": "O2-C3-C6", "value_degrees": 112.6}
{"angle": "O4-C3-O5", "value_degrees": 109.1}
{"angle": "O4-C3-C6", "value_degrees": 111.4}
{"angle": "O5-C3-C6", "value_degrees": 107.2}
{"angle": "C3-C6-C7", "value_degrees": 111.1}
{"angle": "C6-C7-C8", "value_degrees": 111.0}
{"angle": "C7-C8-N9", "value_degrees": 178.4}